# Bond strengths (calculated, gas phase, 298.15 K, ±0.02 eV)

## CC(=O)CC(O)(C#N)OC(F)(F)F

bond: radicals formed; bond dissociation enthalpy (eV)
- C-C: [CH2]C(C)=O + N#C[C](O)OC(F)(F)F; 3.500
- C-O: CC(=O)C[C](O)C#N + [O]C(F)(F)F; 3.675
- C-C: C[C]=O + [CH2]C(O)(C#N)OC(F)(F)F; 3.833
- C-C: [CH3] + N#CC(O)(C[C]=O)OC(F)(F)F; 3.851
- C-O: CC(=O)C[C](C#N)OC(F)(F)F + [OH]; 4.026
- C-H: [CH2]C(=O)CC(O)(C#N)OC(F)(F)F + [H]; 4.178
- C-H: CC(=O)[CH]C(O)(C#N)OC(F)(F)F + [H]; 4.253
- C-O: CC(=O)CC([O])(O)C#N + F[C](F)F; 4.501
- C-C: CC(=O)C[C](O)OC(F)(F)F + [C]#N; 4.800
- O-H: CC(=O)CC([O])(C#N)OC(F)(F)F + [H]; 4.941
- C-F: CC(=O)CC(O)(C#N)O[C](F)F + [F]; 5.523

## O=C1CC(O)CN1Cc1ccccc1

- C-N: O=C1CC(O)C[N]1 + [CH2]c1ccccc1; 3.639
- C-H: O=C1CC(O)CN1[CH]c1ccccc1 + [H]; 3.746
- C-H: O=C1CC(O)[CH]N1Cc1ccccc1 + [H]; 4.015
- C-O: O=C1C[CH]CN1Cc1ccccc1 + [OH]; 4.068
- C-H: O=C1C[C](O)CN1Cc1ccccc1 + [H]; 4.136
- C-C: [CH2]N1CC(O)CC1=O + [c]1ccccc1; 4.180
- C-H: O=C1[CH]C(O)CN1Cc1ccccc1 + [H]; 4.196
- O-H: [O]C1CC(=O)N(Cc2ccccc2)C1 + [H]; 4.606
- C-H: O=C1CC(O)CN1Cc1[c]cccc1 + [H]; 4.881
- C-H: O=C1CC(O)CN1Cc1c[c]ccc1 + [H]; 4.883
- C-H: O=C1CC(O)CN1Cc1cc[c]cc1 + [H]; 4.893